**Isomers, computed (gas phase, 298.15 K)**

**C13H25NO (±1 kJ/mol)**

| isomer | ΔH relative to the lowest isomer listed (kJ/mol) |
| --- | --- |
| O[C@H](C1CCCCCC1)[C@H]1CCCNC1 | 0 |
| O[C@H](C1CCCCCC1)[C@@H]1CCCNC1 | 2 |

**C16H18BrN3O3S (±1.4 kJ/mol)**

| isomer | ΔH relative to the lowest isomer listed (kJ/mol) |
| --- | --- |
| C#CC[C@H](C)C#Cc1nc(O[C@](S)(NC(C)=O)OCC)ncc1Br | 0 |
| C#CC[C@H](C)C#Cc1nc(O[C@@](S)(NC(C)=O)OCC)ncc1Br | 3 |

**C5HF3N2O (±2 kJ/mol)**

| isomer | ΔH relative to the lowest isomer listed (kJ/mol) |
| --- | --- |
| N#Cc1nc(C(F)(F)F)co1 | 0 |
| N#Cc1coc(C(F)(F)F)n1 | 1 |
| N#Cc1cc(C(F)(F)F)on1 | 102 |
| N#Cc1cc(C(F)(F)F)no1 | 103 |

**C16H13N5O3 (±1.4 kJ/mol)**

| isomer | ΔH relative to the lowest isomer listed (kJ/mol) |
| --- | --- |
| C=Cc1nnc(OC(=O)c2cccc(/C=N/O)c2)c2cn(C)nc12 | 0 |
| C=Cc1nnc(OC(=O)c2cccc(/C=N\O)c2)c2cn(C)nc12 | 9 |

**C12H15NO2 (±3 kJ/mol)**

| isomer | ΔH relative to the lowest isomer listed (kJ/mol) |
| --- | --- |
| Cc1ccc(C(=O)CC(=O)N(C)C)cc1 | 0 |
| CN(C)C(=O)CC(=O)Cc1ccccc1 | 8 |
| CC(C)(C)C(=O)C(=O)c1ccc(N)cc1 | 15 |
| Cc1ccc(C(=O)CCC(=O)CN)cc1 | 15 |
| NCC(=O)CCC(=O)Cc1ccccc1 | 34 |

**C5H12OSSi (±1.5 kJ/mol)**

| isomer | ΔH relative to the lowest isomer listed (kJ/mol) |
| --- | --- |
| C=C(C)C[SiH2][S@](C)=O | 0 |
| C=CCC[SiH2][S@](C)=O | 20 |

**C9H8N2O (±0.9 kJ/mol)**

| isomer | ΔH relative to the lowest isomer listed (kJ/mol) |
| --- | --- |
| O=C/N=C/C=C/c1ccncc1 | 0 |
| O=C/N=C\C=C\c1ccncc1 | 7 |
| O=C/N=C/C=C\c1ccncc1 | 14 |
| O=C/N=C\C=C/c1ccncc1 | 21 |

**C8H10F2N2O2 (±3 kJ/mol)**

| isomer | ΔH relative to the lowest isomer listed (kJ/mol) |
| --- | --- |
| N[C@H](C(=O)NCc1ccco1)C(F)F | 0 |
| N[C@H](C(=O)NCC(F)F)c1ccco1 | 6 |